Conformers (calculated, isolated molecules, atoms numbered as in the SMILES, hydrogens last, from a machine-learned potential, ±0.1 kcal/mol)

**CO[C@@](N)(CO)n1cc(S(=O)(=O)NC(=O)O)cn1**

| conformer | shape | relative energy (kcal/mol) |
| --- | --- | --- |
| 1 | C1-O2-C3-N4 -56°; O2-C3-N4-H22 -74°; O2-C3-C5-O6 -175°; C3-C5-O6-H26 -59°; O2-C3-N7-C8 12°; hydrogen bond O6-H···N18 2.05 Å | 0.00 |
| 2 | C1-O2-C3-N4 169°; O2-C3-N4-H22 159°; O2-C3-C5-O6 -174°; C3-C5-O6-H26 -78°; O2-C3-N7-C8 64°; hydrogen bond O6-H···N18 2.22 Å | 0.46 |
| 3 | C1-O2-C3-N4 -157°; O2-C3-N4-H22 -40°; O2-C3-C5-O6 -56°; C3-C5-O6-H26 -45°; O2-C3-N7-C8 6° | 0.85 |
| 4 | C1-O2-C3-N4 62°; O2-C3-N4-H22 49°; O2-C3-C5-O6 180°; C3-C5-O6-H26 -83°; O2-C3-N7-C8 95°; hydrogen bond O16-H···O12 1.81 Å | 1.98 |
| 5 | C1-O2-C3-N4 65°; O2-C3-N4-H22 169°; O2-C3-C5-O6 52°; C3-C5-O6-H26 54°; O2-C3-N7-C8 95°; hydrogen bond O6-H···N18 2.02 Å | 2.99 |

**CO[C@@](N)(O)Oc1cccc([N+](=O)[O-])c1/C=N/O**

| conformer | shape | relative energy (kcal/mol) |
| --- | --- | --- |
| 1 | C1-O2-C3-N4 -64°; O2-C3-N4-H22 93°; O2-C3-O5-H24 67°; O2-C3-O6-C7 -167°; C3-O6-C7-C8 -80°; hydrogen bond O5-H···N17 1.83 Å | 0.00 |
| 2 | C1-O2-C3-N4 -173°; O2-C3-N4-H22 53°; O2-C3-O5-H24 91°; O2-C3-O6-C7 40°; C3-O6-C7-C8 33° | 1.22 |
| 3 | C1-O2-C3-N4 -176°; O2-C3-N4-H22 -61°; O2-C3-O5-H24 -159°; O2-C3-O6-C7 -176°; C3-O6-C7-C8 77° | 2.10 |
| 4 | C1-O2-C3-N4 -177°; O2-C3-N4-H22 168°; O2-C3-O5-H24 97°; O2-C3-O6-C7 52°; C3-O6-C7-C8 9° | 2.30 |
| 5 | C1-O2-C3-N4 64°; O2-C3-N4-H22 -177°; O2-C3-O5-H24 40°; O2-C3-O6-C7 169°; C3-O6-C7-C8 69° | 2.48 |

**CO[C@@](N)(Sc1ccncn1)c1ccc(CO)nc1**

| conformer | shape | relative energy (kcal/mol) |
| --- | --- | --- |
| 1 | C1-O2-C3-N4 65°; O2-C3-N4-H23 171°; O2-C3-S5-C6 179°; C3-S5-C6-C7 -169°; O2-C3-C12-C13 -54°; hydrogen bond N4-H···N11 2.19 Å; hydrogen bond O17-H···N18 1.98 Å | 0.00 |
| 2 | C1-O2-C3-N4 -62°; O2-C3-N4-H23 -54°; O2-C3-S5-C6 -90°; C3-S5-C6-C7 -178°; O2-C3-C12-C13 -19°; hydrogen bond N4-H···N11 2.04 Å; hydrogen bond O17-H···N18 1.97 Å | 1.63 |
| 3 | C1-O2-C3-N4 -49°; O2-C3-N4-H23 -152°; O2-C3-S5-C6 59°; C3-S5-C6-C7 -8°; O2-C3-C12-C13 -158°; hydrogen bond O17-H···N18 1.98 Å | 2.88 |
| 4 | C1-O2-C3-N4 -56°; O2-C3-N4-H23 62°; O2-C3-S5-C6 54°; C3-S5-C6-C7 105°; O2-C3-C12-C13 -19°; hydrogen bond O17-H···N18 1.97 Å | 3.00 |

**CO[C@@H](N)[C@@H](CF)Oc1nc(F)no1**

| conformer | shape | relative energy (kcal/mol) |
| --- | --- | --- |
| 1 | C1-O2-C3-N4 159°; O2-C3-N4-H19 -57°; O2-C3-C5-C6 -179°; C3-C5-C6-F7 -167°; C3-C5-O8-C9 100° | 0.00 |
| 2 | C1-O2-C3-N4 67°; O2-C3-N4-H19 52°; O2-C3-C5-C6 63°; C3-C5-C6-F7 -173°; C3-C5-O8-C9 94° | 0.47 |
| 3 | C1-O2-C3-N4 159°; O2-C3-N4-H19 -63°; O2-C3-C5-C6 178°; C3-C5-C6-F7 -64°; C3-C5-O8-C9 99° | 0.86 |
| 4 | C1-O2-C3-N4 70°; O2-C3-N4-H19 72°; O2-C3-C5-C6 61°; C3-C5-C6-F7 53°; C3-C5-O8-C9 157° | 0.93 |